# Reaction enthalpies from bond strengths (computed, isolated molecules, 298.15 K, bond dissociation enthalpies in kcal/mol, ±0.6 kcal/mol)

CC(C)(C)c1cccc(C(=O)OCCN)c1 + N -> CC(C)(C)c1cccc(N)c1 + NCCOC=O
Broken: C-C in CC(C)(C)c1cccc(C(=O)OCCN)c1 107.5, N-H in N 107.2
Formed: C-N in CC(C)(C)c1cccc(N)c1 103.7, C-H in NCCOC=O 98.9
ΔH = 214.7 - 202.6 = 12.1 kcal/mol

CC(C)(C)c1cccc(C(=O)OCF)c1 + CCl -> C + CC(C)(C)c1cc(C(=O)OCF)ccc1Cl
Broken: H-C in CC(C)(C)c1cccc(C(=O)OCF)c1 111.5, C-Cl in CCl 83.6
Formed: H-C in C 104.7, C-Cl in CC(C)(C)c1cc(C(=O)OCF)ccc1Cl 92.1
ΔH = 195.1 - 196.8 = -1.7 kcal/mol